Relaxed molecules: computed positions (Å); atoms in no particular order

atom x y z
H1 -0.804 -3.460 -1.918
H2 -1.457 2.223 0.100
H3 1.303 -2.010 -2.513
C4 -0.097 -0.529 1.488
H5 0.765 -0.633 3.450
C6 -0.739 0.253 0.527
C7 0.087 -0.420 -1.730
H8 0.119 -1.570 1.281
H9 0.485 2.851 4.285
H10 2.380 1.569 -3.395
C11 -1.651 -1.761 -0.802
C12 -1.123 -0.307 -0.825
C13 -0.985 1.589 0.838
C14 -0.616 2.126 2.064
C15 0.022 1.335 3.020
H16 0.027 -3.139 -0.412
H17 1.101 1.380 4.737
C18 0.444 -1.695 -1.937
C19 0.277 -0.003 2.718
H20 -0.824 3.165 2.284
H21 -1.855 0.370 -1.267
H22 -2.044 -2.036 0.175
C23 -0.481 -2.659 -1.253
C24 0.752 0.778 -2.283
H25 2.809 0.184 -2.362
N26 0.339 1.854 4.281
O27 0.246 1.876 -2.143
H28 -2.464 -1.850 -1.523
C29 2.053 0.603 -3.026
H30 1.927 -0.086 -3.861

Bonds of each atom but hydrogen, with their lengths:
C4: C6 1.395, H8 1.083, C19 1.389
C6: C4 1.395, C12 1.513, C13 1.394
C7: C12 1.515, C18 1.340, C24 1.478
C11: C12 1.547, H22 1.088, C23 1.542, H28 1.090
C12: C6 1.513, C7 1.515, C11 1.547, H21 1.091
C13: H2 1.081, C6 1.394, C14 1.388
C14: C13 1.388, C15 1.395, H20 1.082
C15: C14 1.395, C19 1.395, N26 1.400
C18: H3 1.081, C7 1.340, C23 1.501
C19: C4 1.389, H5 1.082, C15 1.395
C23: H1 1.090, C11 1.542, H16 1.094, C18 1.501
C24: C7 1.478, O27 1.217, C29 1.508
N26: H9 1.008, C15 1.400, H17 1.007
O27: C24 1.217
C29: H10 1.085, C24 1.508, H25 1.090, H30 1.090

Double bonds: C7=C18, C24=O27
Aromatic bonds: C4:C6, C4:C19, C6:C13, C13:C14, C14:C15, C15:C19

SMILES: CC(=O)C1=CCC[C@H]1c1ccc(N)cc1

Atoms in the order of the SMILES: C29, C24, O27, C7, C18, C23, C11, C12, C6, C13, C14, C15, N26, C19, C4


atom x y z
C1 -1.683 -1.474 -0.943
C2 1.179 0.195 0.790
C3 -0.546 -1.277 -0.182
H4 -2.286 1.740 -1.851
N5 -4.450 -0.748 -2.968
C6 -2.313 -0.383 -1.548
C7 2.739 1.402 1.686
C8 -0.017 0.008 -0.010
H9 1.878 -1.718 1.561
F10 3.329 2.546 1.920
C11 -3.495 -0.584 -2.333
C12 3.027 0.142 2.074
H13 3.849 -0.171 2.689
O14 1.648 1.484 0.920
H15 -2.089 -2.467 -1.073
H16 -0.252 2.088 -0.491
C17 1.993 -0.652 1.479
H18 -0.064 -2.125 0.282
C19 -1.793 0.900 -1.383
C20 -0.653 1.093 -0.618

Bonds of each atom but hydrogen, with their lengths:
C1: C3 1.382, C6 1.398, H15 1.081
C2: C8 1.451, O14 1.378, C17 1.362
C3: C1 1.382, C8 1.400, H18 1.080
N5: C11 1.159
C6: C1 1.398, C11 1.433, C19 1.394
C7: F10 1.308, C12 1.349, O14 1.336
C8: C2 1.451, C3 1.400, C20 1.397
F10: C7 1.308
C11: N5 1.159, C6 1.433
C12: C7 1.349, H13 1.073, C17 1.433
O14: C2 1.378, C7 1.336
C17: C2 1.362, H9 1.075, C12 1.433
C19: H4 1.081, C6 1.394, C20 1.386
C20: C8 1.397, H16 1.080, C19 1.386

Triple bond: N5#C11
Aromatic bonds: C1:C3, C1:C6, C2:O14, C2:C17, C3:C8, C6:C19, C7:C12, C7:O14, C8:C20, C12:C17, C19:C20

SMILES: N#Cc1ccc(-c2ccc(F)o2)cc1

Atoms in the order of the SMILES: N5, C11, C6, C19, C20, C8, C2, C17, C12, C7, F10, O14, C3, C1


atom x y z
C1 0.049 -1.328 -2.893
C2 -0.139 0.321 -1.031
H3 1.127 -1.694 0.378
H4 0.052 -0.528 -3.634
C5 -0.402 1.970 0.917
O6 -2.149 0.593 1.768
H7 0.215 2.744 1.368
C8 -0.336 0.970 3.277
H9 1.247 -2.849 -0.948
H10 -0.984 -1.650 -2.751
H11 0.699 0.697 3.068
H12 -0.314 1.929 3.797
H13 1.675 -0.533 -1.743
H14 -0.340 -2.354 -0.359
C15 0.505 1.031 0.133
C16 0.649 -0.864 -1.571
H17 -0.815 0.223 3.901
H18 0.607 -2.168 -3.301
H19 -1.167 2.396 0.272
C20 0.674 -2.005 -0.562
C21 -1.086 1.130 1.986
O22 1.658 0.865 0.466
H23 -1.148 0.023 -0.730
H24 -0.278 1.083 -1.808

Bonds of each atom but hydrogen, with their lengths:
C1: H4 1.090, H10 1.091, C16 1.524, H18 1.088
C2: C15 1.508, C16 1.522, H23 1.094, H24 1.097
C5: H7 1.088, C15 1.523, H19 1.088, C21 1.522
O6: C21 1.211
C8: H11 1.091, H12 1.091, H17 1.085, C21 1.502
C15: C2 1.508, C5 1.523, O22 1.212
C16: C1 1.524, C2 1.522, H13 1.092, C20 1.523
C20: H3 1.089, H9 1.091, H14 1.091, C16 1.523
C21: C5 1.522, O6 1.211, C8 1.502
O22: C15 1.212

Double bonds: O6=C21, C15=O22

SMILES: CC(=O)CC(=O)CC(C)C

Atoms in the order of the SMILES: C8, C21, O6, C5, C15, O22, C2, C16, C1, C20


atom x y z
H1 -0.311 -2.867 -3.843
C2 -0.395 -0.699 -1.232
C3 0.421 -1.465 -0.393
H4 -1.695 0.959 -1.635
C5 -0.993 0.592 -0.894
H6 -1.286 -0.695 -3.196
H7 2.669 1.336 3.176
C8 1.755 0.760 3.314
H9 -2.140 2.701 1.206
C10 -1.532 2.697 0.302
N11 0.672 -3.185 -2.065
C12 -0.111 -2.454 -2.863
C13 0.107 1.109 1.246
H14 0.664 -1.131 0.602
H15 -2.177 2.865 -0.558
C16 -0.794 1.391 0.174
H17 2.025 -0.291 3.399
C18 0.846 0.970 2.194
C19 0.916 -2.677 -0.854
H20 1.547 -3.276 -0.210
C21 -0.658 -1.233 -2.498
H22 1.294 1.072 4.248
H23 -0.826 3.524 0.383

Bonds of each atom but hydrogen, with their lengths:
C2: C3 1.399, C5 1.462, C21 1.399
C3: C2 1.399, H14 1.077, C19 1.388
C5: C2 1.462, H4 1.085, C16 1.349
C8: H7 1.089, H17 1.088, C18 1.458, H22 1.087
C10: H9 1.089, H15 1.088, C16 1.506, H23 1.090
N11: C12 1.336, C19 1.336
C12: H1 1.082, N11 1.336, C21 1.387
C13: C16 1.428, C18 1.210
C16: C5 1.349, C10 1.506, C13 1.428
C18: C8 1.458, C13 1.210
C19: C3 1.388, N11 1.336, H20 1.082
C21: C2 1.399, H6 1.082, C12 1.387

Double bond: C5=C16
Triple bond: C13#C18
Aromatic bonds: C2:C3, C2:C21, C3:C19, N11:C12, N11:C19, C12:C21

C16=C5 Z: C13 and C2 on the same side

SMILES: CC#C/C(C)=C\c1ccncc1

Atoms in the order of the SMILES: C8, C18, C13, C16, C10, C5, C2, C21, C12, N11, C19, C3